Heats of reaction, calculated (isolated molecules, 298.15 K, machine-learned potential, ±0.7 kcal/mol)

reaction	reaction enthalpy (kcal/mol)
CC(O)c1cscc1-c1ccccc1 → C=Cc1cscc1-c1ccccc1 + O (water)	9.5
C=Cc1cscc1-c1ccccc1Cl + Cl (hydrogen chloride) → C=Cc1cscc1-c1ccccc1 + ClCl (chlorine)	28.1
C=Cc1csc([N+](=O)[O-])c1Br + O (water) → C=Cc1cscc1Br + O[N+](=O)[O-] (nitric acid)	22.3
BrCCc1cscc1Br → C=Cc1cscc1Br + Br (hydrogen bromide)	16.3
COC(=O)c1cscc1CCO → C=Cc1cscc1C(=O)OC + O (water)	9.6
C=Cc1cscc1C(=O)O + CO (methanol) → C=Cc1cscc1C(=O)OC + O (water)	-4.8